# Conformers (computed, isolated molecules, atoms numbered as in the SMILES, hydrogens last, ±0.1 kcal/mol)

## NS(=O)(=O)c1cc(B(O)O)ccc1NO

conformer: shape, energy above the lowest (kcal/mol)
- 1: H16-N1-S2-O3 -178°; N1-S2-C5-C6 -112°; C6-C7-B8-O9 -179°; C7-B8-O9-H19 180°; C7-B8-O10-H20 -179°; hydrogen bond N14-H···O3 2.08 Å, 0.00
- 2: H16-N1-S2-O3 -92°; N1-S2-C5-C6 125°; C6-C7-B8-O9 3°; C7-B8-O9-H19 1°; C7-B8-O10-H20 -179°, 1.03
- 3: H16-N1-S2-O3 1°; N1-S2-C5-C6 106°; C6-C7-B8-O9 180°; C7-B8-O9-H19 180°; C7-B8-O10-H20 180°; hydrogen bond N14-H···O4 2.03 Å, 1.43
- 4: H16-N1-S2-O3 -178°; N1-S2-C5-C6 -112°; C6-C7-B8-O9 1°; C7-B8-O9-H19 -179°; C7-B8-O10-H20 180°; hydrogen bond N14-H···O3 2.04 Å, 1.79
- 5: H16-N1-S2-O3 -39°; N1-S2-C5-C6 -108°; C6-C7-B8-O9 1°; C7-B8-O9-H19 -179°; C7-B8-O10-H20 180°; hydrogen bond N14-H···O3 2.16 Å, 5.63

## NS(=O)(=O)c1cc(Br)cc(CO)n1

- 1: H14-N1-S2-O3 -130°; N1-S2-C5-C6 -120°; C9-C10-C11-O12 180°; C10-C11-O12-H20 4°; hydrogen bond O12-H···N13 2.01 Å, 0.00
- 2: H14-N1-S2-O3 -10°; N1-S2-C5-C6 120°; C9-C10-C11-O12 -2°; C10-C11-O12-H20 179°, 0.87
- 3: H14-N1-S2-O3 131°; N1-S2-C5-C6 0°; C9-C10-C11-O12 174°; C10-C11-O12-H20 8°; hydrogen bond O12-H···N13 2.02 Å, 2.02

## NS(=O)(=O)c1cc(C(=O)C[C@@H]2CCNCCO2)ccn1

- 1: H21-N1-S2-O3 45°; N1-S2-C5-C6 141°; C6-C7-C8-O9 176°; C7-C8-C10-C11 87°; C8-C10-C11-C12 51°, 0.00
- 2: H21-N1-S2-O3 -144°; N1-S2-C5-C6 123°; C6-C7-C8-O9 -180°; C7-C8-C10-C11 104°; C8-C10-C11-C12 -61°, 2.76
- 3: H21-N1-S2-O3 121°; N1-S2-C5-C6 125°; C6-C7-C8-O9 -176°; C7-C8-C10-C11 175°; C8-C10-C11-C12 -72°, 4.19
- 4: H21-N1-S2-O3 -132°; N1-S2-C5-C6 1°; C6-C7-C8-O9 -7°; C7-C8-C10-C11 -73°; C8-C10-C11-C12 -54°, 4.83
- 5: H21-N1-S2-O3 -10°; N1-S2-C5-C6 124°; C6-C7-C8-O9 0°; C7-C8-C10-C11 177°; C8-C10-C11-C12 65°, 5.41

## NS(=O)(=O)c1cc(C(=O)Nc2ccc3ccccc3c2)ccn1

- 1: H24-N1-S2-O3 177°; N1-S2-C5-C6 138°; C6-C7-C8-O9 158°; C7-C8-N10-C11 -180°; C8-N10-C11-C12 177°, 0.00
- 2: H24-N1-S2-O3 -12°; N1-S2-C5-C6 122°; C6-C7-C8-O9 -159°; C7-C8-N10-C11 -180°; C8-N10-C11-C12 4°, 1.78
- 3: H24-N1-S2-O3 -10°; N1-S2-C5-C6 123°; C6-C7-C8-O9 161°; C7-C8-N10-C11 180°; C8-N10-C11-C12 -12°, 1.94
- 4: H24-N1-S2-O3 7°; N1-S2-C5-C6 -123°; C6-C7-C8-O9 27°; C7-C8-N10-C11 179°; C8-N10-C11-C12 -176°, 2.41